## Computed conformers (isolated molecules, atoms numbered as in the SMILES, hydrogens last, ±0.4 kJ/mol)

### NC(=O)[C@H](CF)c1cncnn1

conformer	shape	energy above the lowest (kJ/mol)
1	H13-N1-C2-O3 167°; N1-C2-C4-C5 -172°; C2-C4-C5-F6 178°; C2-C4-C7-C8 111°; hydrogen bond N1-H···N12 2.19 Å	0.00
2	H13-N1-C2-O3 174°; N1-C2-C4-C5 -33°; C2-C4-C5-F6 69°; C2-C4-C7-C8 -66°	3.03
3	H13-N1-C2-O3 -4°; N1-C2-C4-C5 -125°; C2-C4-C5-F6 64°; C2-C4-C7-C8 52°	4.87
4	H13-N1-C2-O3 -163°; N1-C2-C4-C5 61°; C2-C4-C5-F6 57°; C2-C4-C7-C8 -113°; hydrogen bond N1-H···N12 2.23 Å	7.64
5	H13-N1-C2-O3 -177°; N1-C2-C4-C5 36°; C2-C4-C5-F6 -67°; C2-C4-C7-C8 -18°	8.84

### COC(=O)[C@H]1CCC[C@H]1S

conformer	shape	energy above the lowest (kJ/mol)
1	C1-O2-C3-O4 -2°; O2-C3-C5-C6 128°; C8-C9-S10-H22 54°	0.00
2	C1-O2-C3-O4 0°; O2-C3-C5-C6 34°; C8-C9-S10-H22 179°	0.91
3	C1-O2-C3-O4 -5°; O2-C3-C5-C6 144°; C8-C9-S10-H22 179°	2.29
4	C1-O2-C3-O4 2°; O2-C3-C5-C6 4°; C8-C9-S10-H22 43°	6.69
5	C1-O2-C3-O4 4°; O2-C3-C5-C6 -47°; C8-C9-S10-H22 175°	6.72

### COC(=O)[C@H]1CCC[C@@H]1S

conformer	shape	energy above the lowest (kJ/mol)
1	C1-O2-C3-O4 -1°; O2-C3-C5-C6 173°; C8-C9-S10-H22 -178°	0.00
2	C1-O2-C3-O4 -1°; O2-C3-C5-C6 117°; C8-C9-S10-H22 73°	1.77
3	C1-O2-C3-O4 0°; O2-C3-C5-C6 94°; C8-C9-S10-H22 70°	1.85
4	C1-O2-C3-O4 1°; O2-C3-C5-C6 76°; C8-C9-S10-H22 -175°	3.52
5	C1-O2-C3-O4 1°; O2-C3-C5-C6 74°; C8-C9-S10-H22 -59°	3.62

### O=C(COC(=O)c1cn[nH]c1)Oc1ncc(OC(F)(F)F)cn1

conformer	shape	energy above the lowest (kJ/mol)
1	O1-C2-C3-O4 -5°; C2-C3-O4-C5 -75°; C3-O4-C5-O6 -5°; O4-C5-C7-C8 178°; O1-C2-O12-C13 0°	0.00
2	O1-C2-C3-O4 -7°; C2-C3-O4-C5 -73°; C3-O4-C5-O6 -4°; O4-C5-C7-C8 -1°; O1-C2-O12-C13 2°	2.12
3	O1-C2-C3-O4 -5°; C2-C3-O4-C5 -75°; C3-O4-C5-O6 -5°; O4-C5-C7-C8 178°; O1-C2-O12-C13 1°	2.38
4	O1-C2-C3-O4 1°; C2-C3-O4-C5 77°; C3-O4-C5-O6 6°; O4-C5-C7-C8 -177°; O1-C2-O12-C13 5°	2.47
5	O1-C2-C3-O4 5°; C2-C3-O4-C5 75°; C3-O4-C5-O6 5°; O4-C5-C7-C8 -177°; O1-C2-O12-C13 1°	2.48

### NC(=O)CNS(=O)(=O)c1cccc([N+](=O)[O-])c1

conformer	shape	energy above the lowest (kJ/mol)
1	H18-N1-C2-O3 -3°; N1-C2-C4-N5 -161°; C2-C4-N5-S6 92°; C4-N5-S6-O7 -176°; N5-S6-C9-C10 -90°	0.00
2	H18-N1-C2-O3 -6°; N1-C2-C4-N5 18°; C2-C4-N5-S6 -142°; C4-N5-S6-O7 50°; N5-S6-C9-C10 95°	9.14
3	H18-N1-C2-O3 5°; N1-C2-C4-N5 -172°; C2-C4-N5-S6 -149°; C4-N5-S6-O7 20°; N5-S6-C9-C10 -83°	9.54
4	H18-N1-C2-O3 -6°; N1-C2-C4-N5 42°; C2-C4-N5-S6 -95°; C4-N5-S6-O7 32°; N5-S6-C9-C10 -80°; hydrogen bond N1-H···O7 2.07 Å	9.69
5	H18-N1-C2-O3 -173°; N1-C2-C4-N5 20°; C2-C4-N5-S6 -144°; C4-N5-S6-O7 49°; N5-S6-C9-C10 -90°	10.06

### CS(=O)(=O)C[SiH2]CC(=O)O

conformer	shape	energy above the lowest (kJ/mol)
1	C1-S2-C5-Si6 -179°; S2-C5-Si6-C7 -61°; C5-Si6-C7-C8 -57°; Si6-C7-C8-O9 -92°; C7-C8-O10-H20 1°; hydrogen bond O10-H···O3 1.82 Å	0.00
2	C1-S2-C5-Si6 179°; S2-C5-Si6-C7 -52°; C5-Si6-C7-C8 -48°; Si6-C7-C8-O9 -16°; C7-C8-O10-H20 -179°	2.27
3	C1-S2-C5-Si6 77°; S2-C5-Si6-C7 75°; C5-Si6-C7-C8 69°; Si6-C7-C8-O9 -52°; C7-C8-O10-H20 -179°	5.88
4	C1-S2-C5-Si6 -66°; S2-C5-Si6-C7 -60°; C5-Si6-C7-C8 -53°; Si6-C7-C8-O9 -92°; C7-C8-O10-H20 0°; hydrogen bond O10-H···O4 1.85 Å	6.26
5	C1-S2-C5-Si6 77°; S2-C5-Si6-C7 75°; C5-Si6-C7-C8 75°; Si6-C7-C8-O9 109°; C7-C8-O10-H20 180°	7.33